## Conformers, calculated (gas phase, atoms numbered as in the SMILES, hydrogens last, from a machine-learned potential, ±0.4 kJ/mol)

### C=C(C)COCc1ccc(C(F)(F)F)cc1

conformer	shape	ΔE (kJ/mol)
1	C1-C2-C4-O5 -124°; C2-C4-O5-C6 64°; C4-O5-C6-C7 65°; O5-C6-C7-C8 -133°; C9-C10-C11-F12 149°	0.00
2	C1-C2-C4-O5 -128°; C2-C4-O5-C6 67°; C4-O5-C6-C7 176°; O5-C6-C7-C8 159°; C9-C10-C11-F12 -90°	2.60
3	C1-C2-C4-O5 -125°; C2-C4-O5-C6 -172°; C4-O5-C6-C7 71°; O5-C6-C7-C8 -139°; C9-C10-C11-F12 -88°	3.63
4	C1-C2-C4-O5 127°; C2-C4-O5-C6 -179°; C4-O5-C6-C7 71°; O5-C6-C7-C8 39°; C9-C10-C11-F12 -27°	3.82
5	C1-C2-C4-O5 2°; C2-C4-O5-C6 -177°; C4-O5-C6-C7 71°; O5-C6-C7-C8 -141°; C9-C10-C11-F12 34°	4.05

### C=CCCOCC(F)F

conformer	shape	ΔE (kJ/mol)
1	C1-C2-C3-C4 -119°; C2-C3-C4-O5 -64°; C3-C4-O5-C6 179°; C4-O5-C6-C7 176°; O5-C6-C7-F8 173°	0.00
2	C1-C2-C3-C4 118°; C2-C3-C4-O5 177°; C3-C4-O5-C6 -180°; C4-O5-C6-C7 -175°; O5-C6-C7-F8 -172°	0.51
3	C1-C2-C3-C4 -114°; C2-C3-C4-O5 -176°; C3-C4-O5-C6 -170°; C4-O5-C6-C7 -87°; O5-C6-C7-F8 -172°	1.69
4	C1-C2-C3-C4 -118°; C2-C3-C4-O5 -63°; C3-C4-O5-C6 -171°; C4-O5-C6-C7 -84°; O5-C6-C7-F8 -171°	1.72
5	C1-C2-C3-C4 -118°; C2-C3-C4-O5 -176°; C3-C4-O5-C6 169°; C4-O5-C6-C7 86°; O5-C6-C7-F8 -71°	2.16

19
C=CCCOCC(F)F conformer 1, 0.00 kJ/mol
C 0.631 3.332 -0.185
C 0.823 2.031 0.024
C 0.965 1.018 -1.069
C -0.111 -0.048 -1.016
O 0.042 -0.775 0.189
C -0.938 -1.766 0.331
C -0.621 -2.541 1.582
F -1.642 -3.403 1.832
F 0.498 -3.282 1.406
H 0.530 4.026 0.637
H 0.578 3.739 -1.187
H 0.873 1.652 1.038
H 1.933 0.520 -0.995
H 0.918 1.512 -2.041
H -0.019 -0.730 -1.869
H -1.106 0.411 -1.049
H -1.938 -1.330 0.433
H -0.941 -2.461 -0.516
H -0.475 -1.906 2.454

19
C=CCCOCC(F)F conformer 2, 0.51 kJ/mol
C 0.462 -0.375 3.648
C 0.798 -0.827 2.441
C -0.119 -0.842 1.260
C 0.417 0.026 0.139
O -0.449 -0.090 -0.972
C -0.013 0.680 -2.058
C -1.055 0.575 -3.138
F -0.574 1.159 -4.267
F -2.174 1.249 -2.781
H -0.532 0.005 3.845
H 1.164 -0.382 4.469
H 1.803 -1.204 2.280
H -1.110 -0.488 1.545
H -0.228 -1.859 0.877
H 0.474 1.072 0.461
H 1.429 -0.294 -0.141
H 0.103 1.736 -1.790
H 0.939 0.310 -2.455
H -1.335 -0.452 -3.364

19
C=CCCOCC(F)F conformer 3, 1.69 kJ/mol
C 0.312 -0.999 3.445
C -0.469 -0.560 2.460
C -0.408 -1.060 1.051
C 0.052 0.030 0.102
O -0.000 -0.497 -1.218
C 0.612 0.307 -2.191
C -0.335 1.342 -2.750
F 0.262 1.964 -3.800
F -0.607 2.298 -1.821
H 1.045 -1.776 3.273
H 0.235 -0.601 4.446
H -1.193 0.221 2.667
H 0.270 -1.910 0.979
H -1.395 -1.395 0.726
H -0.585 0.912 0.191
H 1.078 0.329 0.337
H 1.498 0.819 -1.803
H 0.910 -0.343 -3.012
H -1.282 0.920 -3.082

19
C=CCCOCC(F)F conformer 4, 1.72 kJ/mol
C -1.823 -0.660 -2.636
C -1.023 -1.012 -1.632
C -1.435 -1.010 -0.193
C -0.619 -0.046 0.645
O 0.734 -0.488 0.620
C 1.584 0.189 1.506
C 2.117 1.477 0.923
F 3.075 1.970 1.750
F 1.136 2.416 0.846
H -2.847 -0.357 -2.459
H -1.479 -0.667 -3.660
H -0.002 -1.308 -1.839
H -1.320 -2.010 0.232
H -2.488 -0.733 -0.111
H -0.700 0.967 0.245
H -0.976 -0.039 1.680
H 1.090 0.417 2.456
H 2.437 -0.460 1.698
H 2.540 1.353 -0.072

### C=CCCOCC1CC1

conformer	shape	ΔE (kJ/mol)
1	C1-C2-C3-C4 -120°; C2-C3-C4-O5 -64°; C3-C4-O5-C6 177°; C4-O5-C6-C7 179°; O5-C6-C7-C8 152°	0.00
2	C1-C2-C3-C4 -118°; C2-C3-C4-O5 -64°; C3-C4-O5-C6 177°; C4-O5-C6-C7 -180°; O5-C6-C7-C8 -83°	0.31
3	C1-C2-C3-C4 -121°; C2-C3-C4-O5 -63°; C3-C4-O5-C6 171°; C4-O5-C6-C7 69°; O5-C6-C7-C8 -161°	1.74
4	C1-C2-C3-C4 -123°; C2-C3-C4-O5 66°; C3-C4-O5-C6 -177°; C4-O5-C6-C7 179°; O5-C6-C7-C8 153°	2.87
5	C1-C2-C3-C4 0°; C2-C3-C4-O5 -180°; C3-C4-O5-C6 -179°; C4-O5-C6-C7 178°; O5-C6-C7-C8 83°	2.99